Computed tautomers (isolated molecules, 298.15 K, ±2 kJ/mol)

tautomer A: tautomer B; ΔH (A to B) (kJ/mol); ΔG (A to B) (kJ/mol)
- NC(=C=[N+]([O-])O)C(O)NCC1CC1: NC(C[N+](=O)[O-])C(=O)NCC1CC1; -267; -264
- NC(C=[N+]([O-])O)=C(O)NCC1CC1: NC(C[N+](=O)[O-])C(=O)NCC1CC1; -123; -123
- NC(C=[N+]([O-])O)C(O)=NCC1CC1: NC(C[N+](=O)[O-])C(=O)NCC1CC1; -107; -108
- NC(C[N+](=O)[O-])C(O)=NCC1CC1: NC(C[N+](=O)[O-])C(=O)NCC1CC1; -59; -62
- COCNC(O)=C(C)N: COCNC(=O)C(C)N; -105; -103
- C=C(N)C(O)NCOC: COCNC(=O)C(C)N; -99; -103
- COCNC(O)C(C)=N: COCNC(=O)C(C)N; -83; -82
- COCN=C(O)C(C)N: COCNC(=O)C(C)N; -58; -58